# Bond lengths and angles of COC[C@@H](O)/C=C\P(C)C (calculated, gas phase, atoms numbered as in the SMILES, hydrogens last)

bond    length (Å)
C1-O2   1.410
O2-C3   1.411
C3-C4   1.518
C4-O5   1.418
C4-C6   1.497
C6=C7   1.337
C7-P8   1.818
P8-C9   1.838
P8-C10  1.840

angle      value (degrees)
C1-O2-C3   112.0
O2-C3-C4   107.0
C3-C4-O5   109.9
C3-C4-C6   110.4
O5-C4-C6   107.4
C4-C6-C7   125.9
C6-C7-P8   124.5
C7-P8-C9   98.6
C7-P8-C10  98.5
C9-P8-C10  98.5